# Acidities (calculated, isolated molecules, 298.15 K, ±2 kJ/mol)

## COc1c[nH]c2cc(S(C)(=O)=O)ccc12

ion formed	atom	deprotonation enthalpy (kJ/mol)
COc1c[n-]c2cc(S(C)(=O)=O)ccc12	N	1411
[CH2-]S(=O)(=O)c1ccc2c(OC)c[nH]c2c1	C	1532

## COc1ccc2c(C#N)c[nH]c2c1

ion formed	atom	deprotonation enthalpy (kJ/mol)
COc1ccc2c(C#N)c[n-]c2c1	N	1392